# Electron affinities of radicals, calculated (isolated molecules, 298.15 K, ±2 kJ/mol)

{"radical": "NC(=O)c1cccc([O])c1", "anion": "NC(=O)c1cccc([O-])c1", "electron_affinity_kj_per_mol": 251.8}
{"radical": "[NH]C(=O)c1cccc(O)c1", "anion": "[NH-]C(=O)c1cccc(O)c1", "electron_affinity_kj_per_mol": 300.9}
{"radical": "[NH]C(=O)c1cccc(Cl)c1", "anion": "[NH-]C(=O)c1cccc(Cl)c1", "electron_affinity_kj_per_mol": 315.1}